Computed conformers (gas phase, atoms numbered as in the SMILES, hydrogens last, machine-learned potential, ±0.1 kcal/mol)

NC(=O)[C@@H](CO)c1nnon1:

| conformer | shape | relative energy (kcal/mol) |
| --- | --- | --- |
| 1 | H12-N1-C2-O3 177°; N1-C2-C4-C5 -171°; C2-C4-C5-O6 -65°; C4-C5-O6-H17 67°; C2-C4-C7-N8 -84°; hydrogen bond O6-H···O3 2.08 Å | 0.00 |
| 2 | H12-N1-C2-O3 -7°; N1-C2-C4-C5 -51°; C2-C4-C5-O6 66°; C4-C5-O6-H17 73°; C2-C4-C7-N8 62°; hydrogen bond N1-H···O6 2.03 Å; hydrogen bond O6-H···N11 2.18 Å | 0.91 |
| 3 | H12-N1-C2-O3 168°; N1-C2-C4-C5 -15°; C2-C4-C5-O6 58°; C4-C5-O6-H17 59°; C2-C4-C7-N8 -85°; hydrogen bond N1-H···O6 1.99 Å; hydrogen bond O6-H···N8 2.16 Å | 1.02 |
| 4 | H12-N1-C2-O3 -6°; N1-C2-C4-C5 -179°; C2-C4-C5-O6 -172°; C4-C5-O6-H17 -79°; C2-C4-C7-N8 63°; hydrogen bond N1-H···N8 2.25 Å | 1.41 |
| 5 | H12-N1-C2-O3 2°; N1-C2-C4-C5 47°; C2-C4-C5-O6 -72°; C4-C5-O6-H17 -180°; C2-C4-C7-N8 -77°; hydrogen bond N1-H···O6 2.04 Å | 1.94 |

NC(=O)[C@@H](Cc1cnnnc1)c1nnns1:

| conformer | shape | relative energy (kcal/mol) |
| --- | --- | --- |
| 1 | H17-N1-C2-O3 1°; N1-C2-C4-C5 112°; C2-C4-C5-C6 -61°; C4-C5-C6-C7 91°; C2-C4-C12-N13 148° | 0.00 |
| 2 | H17-N1-C2-O3 -179°; N1-C2-C4-C5 -90°; C2-C4-C5-C6 -172°; C4-C5-C6-C7 -96°; C2-C4-C12-N13 -59°; hydrogen bond N1-H···N13 2.13 Å | 0.32 |
| 3 | H17-N1-C2-O3 -169°; N1-C2-C4-C5 77°; C2-C4-C5-C6 64°; C4-C5-C6-C7 93°; C2-C4-C12-N13 168° | 0.75 |
| 4 | H17-N1-C2-O3 -3°; N1-C2-C4-C5 -115°; C2-C4-C5-C6 63°; C4-C5-C6-C7 93°; C2-C4-C12-N13 -33°; hydrogen bond N1-H···N13 2.01 Å | 0.86 |

NC(=O)C(F)(F)[C@@H]1CNN[C@@H]1S(=O)(=O)N(B(O)O)[C@@H]1NCN[C@H]1Cl:

| conformer | shape | relative energy (kcal/mol) |
| --- | --- | --- |
| 1 | H25-N1-C2-O3 175°; N1-C2-C4-F5 -145°; C2-C4-C7-C8 52°; N10-C11-S12-O13 -65°; C11-S12-N15-B16 88°; hydrogen bond N1-H···O13 1.98 Å; hydrogen bond O18-H···O14 1.83 Å | 0.00 |
| 2 | H25-N1-C2-O3 -2°; N1-C2-C4-F5 18°; C2-C4-C7-C8 -68°; N10-C11-S12-O13 -80°; C11-S12-N15-B16 119°; hydrogen bond N10-H···O14 2.30 Å; hydrogen bond O17-H···O13 1.82 Å | 2.50 |
| 3 | H25-N1-C2-O3 -2°; N1-C2-C4-F5 69°; C2-C4-C7-C8 -65°; N10-C11-S12-O13 -58°; C11-S12-N15-B16 -76°; hydrogen bond O17-H···O13 1.93 Å; hydrogen bond O18-H···N20 1.87 Å | 7.07 |
| 4 | H25-N1-C2-O3 -174°; N1-C2-C4-F5 75°; C2-C4-C7-C8 -65°; N10-C11-S12-O13 -57°; C11-S12-N15-B16 -70°; hydrogen bond O17-H···N20 1.84 Å | 10.94 |
| 5 | H25-N1-C2-O3 -4°; N1-C2-C4-F5 25°; C2-C4-C7-C8 -61°; N10-C11-S12-O13 167°; C11-S12-N15-B16 -113° | 14.81 |